Tautomeric equilibria, calculated (gas phase, 298.15 K, ±1.5 kJ/mol)

tautomer A: tautomer B | ΔH (A to B) (kJ/mol) | ΔG (A to B) (kJ/mol) | B at equilibrium (%)
- O=CC1CCOCC1: OC=C1CCOCC1 | 32 | 33 | <1
- CCC(N)C(=O)O: CCC(N)=C(O)O | 88 | 89 | <1
- CCC(N)C(=O)O: CCC(=N)C(O)O | 81 | 81 | <1
- CCC(N)C(=O)O: CC=C(N)C(O)O | 88 | 87 | <1
- NC(=O)c1cccnn1: N=C(O)c1cccnn1 | 49 | 51 | <1
- N#CCNC(=O)CF: N#CCN=C(O)CF | 58 | 58 | <1
- N#CCNC(=O)CF: N#CCNC(O)=CF | 112 | 112 | <1